Vibrations of C#Cc1ncco1, C5H3NO (calculated, gas phase, harmonic)

Frequencies (harmonic, cm-1): 160, 162, 420, 522, 607, 621, 642, 688, 732, 773, 879, 930, 952, 1112, 1138, 1166, 1253, 1381, 1538, 1582, 2190, 3279, 3309, 3463
Zero-point energy: 42.2 kcal/mol
Entropy at 298.15 K (vibrations below 60 cm^-1 counted as 60): 315.5 J/(mol K)
Rotational constants (GHz): 9.686, 2.080, 1.712